**Computed geometry and vibrations of O=C(Cc1ccncc1)NCB(O)O, C8H11BN2O3 (isolated molecules, Å, at the energy minimum)**

Vibrational wavenumbers, cm⁻¹: 19, 27, 38, 70, 102, 158, 196, 226, 257, 320, 329, 384, 423, 442, 463, 493, 540, 579, 628, 675, 686, 738, 758, 794, 818, 841, 858, 886, 891, 935, 977, 982, 1006, 1009, 1038, 1077, 1094, 1108, 1149, 1173, 1230, 1244, 1264, 1277, 1296, 1303, 1342, 1377, 1424, 1447, 1461, 1469, 1486, 1531, 1570, 1611, 1646, 1711, 3024, 3063, 3120, 3122, 3169, 3177, 3187, 3206, 3589, 3655, 3848
Zero-point energy: 520.6 kJ/mol
Entropy at 298.15 K (vibrations below 60 cm^-1 counted as 60): 479.6 J/(mol K)
Rotational constants (GHz): 1.974, 0.283, 0.271

25
O=C(Cc1ccncc1)NCB(O)O C8H11BN2O3
O -0.16 1.52 -0.82
H 3.05 1.40 2.94
H 1.48 -2.24 3.99
H -0.45 -1.74 -2.88
C 1.37 -1.33 3.42
H -1.55 1.25 1.32
H -1.17 -1.44 -0.76
N -0.81 -0.61 -1.19
N 2.36 -0.44 3.54
H -0.71 1.84 -2.50
C 0.12 0.06 1.91
H -0.53 -1.88 2.59
H -1.56 0.46 -5.42
H 1.12 1.91 1.47
H -1.80 -0.49 1.15
O -1.06 1.62 -3.37
C 1.15 0.99 2.02
C -0.65 0.47 -0.41
B -0.90 0.30 -3.61
C 0.24 -1.13 2.63
C -0.28 -0.72 -2.55
O -1.25 -0.23 -4.82
C 2.24 0.69 2.84
H 0.81 -0.57 -2.52
C -1.07 0.32 1.03